Effects of one substituent, computed (isolated molecules, 298.15 K, from a machine-learned potential, ±0.5 kcal/mol)

Bond dissociation enthalpy:

{"substituent": "2-furyl", "molecule": "COC(=O)C1C=C(c2ccco2)C1", "product": "COC(=O)[C]1C=C(c2ccco2)C1 + [H]", "bond_dissociation_enthalpy_kcal_per_mol": 80.7}
{"substituent": "4-chlorophenyl", "molecule": "COC(=O)C1C=C(c2ccc(Cl)cc2)C1", "product": "COC(=O)[C]1C=C(c2ccc(Cl)cc2)C1 + [H]", "bond_dissociation_enthalpy_kcal_per_mol": 81.8}
{"substituent": "4-fluorophenyl", "molecule": "COC(=O)C1C=C(c2ccc(F)cc2)C1", "product": "COC(=O)[C]1C=C(c2ccc(F)cc2)C1 + [H]", "bond_dissociation_enthalpy_kcal_per_mol": 81.9}
{"substituent": "dimethylamino", "molecule": "COC(=O)C1C=C(N(C)C)C1", "product": "COC(=O)[C]1C=C(N(C)C)C1 + [H]", "bond_dissociation_enthalpy_kcal_per_mol": 82.9}
{"substituent": "H", "molecule": "COC(=O)C1C=CC1", "product": "COC(=O)[C]1C=CC1 + [H]", "bond_dissociation_enthalpy_kcal_per_mol": 85.9}
{"substituent": "phenoxy", "molecule": "COC(=O)C1C=C(Oc2ccccc2)C1", "product": "COC(=O)[C]1C=C(Oc2ccccc2)C1 + [H]", "bond_dissociation_enthalpy_kcal_per_mol": 86.0}

{"substituent": "4-pyridyl", "molecule": "CS(=O)(=O)CO[SiH2]c1ccncc1", "product": "CS(=O)(=O)[CH]O[SiH2]c1ccncc1 + [H]", "bond_dissociation_enthalpy_kcal_per_mol": 95.1}
{"substituent": "H", "molecule": "CS(=O)(=O)CO[SiH3]", "product": "CS(=O)(=O)[CH]O[SiH3] + [H]", "bond_dissociation_enthalpy_kcal_per_mol": 95.3}
{"substituent": "vinyl", "molecule": "C=C[SiH2]OCS(C)(=O)=O", "product": "C=C[SiH2]O[CH]S(C)(=O)=O + [H]", "bond_dissociation_enthalpy_kcal_per_mol": 95.4}
{"substituent": "cyano", "molecule": "CS(=O)(=O)CO[SiH2]C#N", "product": "CS(=O)(=O)[CH]O[SiH2]C#N + [H]", "bond_dissociation_enthalpy_kcal_per_mol": 95.4}
{"substituent": "fluoromethyl", "molecule": "CS(=O)(=O)CO[SiH2]CF", "product": "CS(=O)(=O)[CH]O[SiH2]CF + [H]", "bond_dissociation_enthalpy_kcal_per_mol": 95.7}
{"substituent": "chloro", "molecule": "CS(=O)(=O)CO[SiH2]Cl", "product": "CS(=O)(=O)[CH]O[SiH2]Cl + [H]", "bond_dissociation_enthalpy_kcal_per_mol": 96.3}
{"substituent": "methylsulfinyl", "molecule": "CS(=O)[SiH2]OCS(C)(=O)=O", "product": "CS(=O)[SiH2]O[CH]S(C)(=O)=O + [H]", "bond_dissociation_enthalpy_kcal_per_mol": 96.5}
{"substituent": "carboxymethyl", "molecule": "CS(=O)(=O)CO[SiH2]CC(=O)O", "product": "CS(=O)(=O)[CH]O[SiH2]CC(=O)O + [H]", "bond_dissociation_enthalpy_kcal_per_mol": 96.8}

Deprotonation enthalpy:

{"substituent": "nitro", "molecule": "CC(=O)ONC(=O)N[N+](=O)[O-]", "product": "CC(=O)ONC(=O)[N-][N+](=O)[O-]", "deprotonation_enthalpy_kcal_per_mol": 320.1}
{"substituent": "cyanomethyl", "molecule": "CC(=O)ONC(=O)NCC#N", "product": "CC(=O)ONC(=O)[N-]CC#N", "deprotonation_enthalpy_kcal_per_mol": 335.3}
{"substituent": "methoxycarbonyl", "molecule": "COC(=O)NC(=O)NOC(C)=O", "product": "COC(=O)[N-]C(=O)NOC(C)=O", "deprotonation_enthalpy_kcal_per_mol": 340.0}
{"substituent": "cyclopropyl", "molecule": "CC(=O)ONC(=O)NC1CC1", "product": "CC(=O)ONC(=O)[N-]C1CC1", "deprotonation_enthalpy_kcal_per_mol": 347.1}
{"substituent": "benzyl", "molecule": "CC(=O)ONC(=O)NCc1ccccc1", "product": "CC(=O)ONC(=O)[N-]Cc1ccccc1", "deprotonation_enthalpy_kcal_per_mol": 347.5}
{"substituent": "aminomethyl", "molecule": "CC(=O)ONC(=O)NCN", "product": "CC(=O)ONC(=O)[N-]CN", "deprotonation_enthalpy_kcal_per_mol": 348.6}
{"substituent": "H", "molecule": "CC(=O)ONC(N)=O", "product": "CC(=O)ONC([NH-])=O", "deprotonation_enthalpy_kcal_per_mol": 348.9}